## Calculated electron affinities of radicals (gas phase, 298.15 K, ±3 kJ/mol)

| radical | anion | electron affinity (kJ/mol) |
| --- | --- | --- |
| C=CC(OC(=O)[CH]C(C)(C)C)c1ccc(Cl)cc1 | C=CC(OC(=O)[CH-]C(C)(C)C)c1ccc(Cl)cc1 | 199.0 |